Bonds broken and formed (computed, gas phase, 298.15 K, bond dissociation enthalpies in kJ/mol, machine-learned potential, ±2 kJ/mol)

CC(=O)CC(C)O + [H][H] → CC(O)CC=O + C; broken C-C in CC(=O)CC(C)O 358.4, H-H in [H][H] 435.4; formed C-H in CC(O)CC=O 376.3, C-H in C 438.0; ΔH 793.8 - 814.3 = -20.5 kJ/mol

CC(=O)CC(O)C1CC1 + BrBr → Br + CC(=O)CC(O)(Br)C1CC1; broken H-C in CC(=O)CC(O)C1CC1 384.9, Br-Br in BrBr 192.5; formed H-Br in Br 364.7, C-Br in CC(=O)CC(O)(Br)C1CC1 287.4; ΔH 577.4 - 652.1 = -74.7 kJ/mol